# Calculated electron affinities of radicals (gas phase, 298.15 K, ±0.03 eV)

radical                     anion                        electron affinity (eV)
[CH2]C(=O)c1cccc(C=CCOC)c1  [CH2-]C(=O)c1cccc(C=CCOC)c1  2.189